# Conformers of CO[C@]1(OC(=O)[C@H]2CCc3cnccc3NC2)CCC[C@@](C)(O)N1 (calculated, isolated molecules, atoms numbered as in the SMILES, hydrogens last, ±0.4 kJ/mol)

| conformer | shape | relative energy (kJ/mol) |
| --- | --- | --- |
| 1 | C1-O2-C3-O4 60°; O2-C3-O4-C5 73°; C3-O4-C5-O6 -1°; O4-C5-C7-C8 148°; C20-C21-O23-H48 178°; O2 on C3 equatorial; O4 on C3 axial; C22 on C21 equatorial; O23 on C21 axial; hydrogen bond N24-H···O6 2.23 Å | 0.0 |
| 2 | C1-O2-C3-O4 58°; O2-C3-O4-C5 62°; C3-O4-C5-O6 -3°; O4-C5-C7-C8 -137°; C20-C21-O23-H48 58°; O2 on C3 equatorial; O4 on C3 axial; C22 on C21 equatorial; O23 on C21 axial; hydrogen bond N24-H···O6 2.26 Å | 10.2 |
| 3 | C1-O2-C3-O4 -51°; O2-C3-O4-C5 -57°; C3-O4-C5-O6 -3°; O4-C5-C7-C8 -176°; C20-C21-O23-H48 -175°; O2 on C3 axial; O4 on C3 equatorial; C22 on C21 axial; O23 on C21 equatorial | 22.4 |
| 4 | C1-O2-C3-O4 61°; O2-C3-O4-C5 -93°; C3-O4-C5-O6 4°; O4-C5-C7-C8 69°; C20-C21-O23-H48 -71°; O2 on C3 equatorial; O4 on C3 axial; C22 on C21 equatorial; O23 on C21 axial | 23.3 |
| 5 | C1-O2-C3-O4 -167°; O2-C3-O4-C5 -171°; C3-O4-C5-O6 1°; O4-C5-C7-C8 -18°; C20-C21-O23-H48 68°; hydrogen bond O23-H···O6 1.84 Å | 23.5 |